# Deprotonation enthalpies (computed, isolated molecules, 298.15 K, ±0.5 kcal/mol)

## O=CC1NC1C1CCC1

ion formed: atom, deprotonation enthalpy (kcal/mol)
O=CC1[N-]C1C1CCC1: N, 369.6
O=C[C-]1NC1C1CCC1: C, 375.3

## O=CC1NC1Cl

O=C[C-]1NC1Cl: C, 365.4

## O=CC1NC1[SiH3]

O=CC1[N-]C1[SiH3]: N, 362.6
O=C[C-]1NC1[SiH3]: C, 372.3

## O=CC1NC1c1ccc(C(F)(F)F)cc1

O=CC1[N-]C1c1ccc(C(F)(F)F)cc1: N, 359.5
O=C[C-]1NC1c1ccc(C(F)(F)F)cc1: C, 366.4

## O=[N+]([O-])C1NC1CO

O=[N+]([O-])C1[N-]C1CO: N, 351.8
O=[N+]([O-])C1NC1C[O-]: O, 354.1
O=[N+]([O-])[C-]1NC1CO: C, 364.2

## O=[N+]([O-])c1ccc(C2NC2B(O)O)cc1

O=[N+]([O-])c1ccc(C2NC2B([O-])O)cc1: O, 339.7
O=[N+]([O-])c1ccc(C2[N-]C2B(O)O)cc1: N, 356.5

## O=[N+]([O-])c1ccc(C2NC2CCl)cc1

O=[N+]([O-])c1ccc(C2[N-]C2CCl)cc1: N, 357.5

## OC1NC1c1ccc(F)cc1

[O-]C1NC1c1ccc(F)cc1: O, 353.3
OC1[N-]C1c1ccc(F)cc1: N, 366.7

## OCC1NC1c1ccco1

[O-]CC1NC1c1ccco1: O, 363.8
OCC1[N-]C1c1ccco1: N, 369.7

## OCCC1NC1C(F)(F)F

OCCC1[N-]C1C(F)(F)F: N, 359.2
[O-]CCC1NC1C(F)(F)F: O, 369.1

## OCCC1NC1CF

[O-]CCC1NC1CF: O, 365.0
OCCC1[N-]C1CF: N, 369.9

## SC1NC1C1CO1

[S-]C1NC1C1CO1: S, 341.7
SC1[N-]C1C1CO1: N, 367.2